Computed tautomers (isolated molecules, 298.15 K, machine-learned potential, ±0.4 kcal/mol):

{"tautomer_a": "Oc1cccnc1S", "tautomer_b": "Oc1ccc[nH]c1=S", "delta_h_a_to_b_kcal_per_mol": -6.5, "delta_g_a_to_b_kcal_per_mol": -5.3, "b_at_equilibrium": ">99"}
{"tautomer_a": "Oc1cccnc1S", "tautomer_b": "O=C1CC=CNC1=S", "delta_h_a_to_b_kcal_per_mol": 14.6, "delta_g_a_to_b_kcal_per_mol": 14.5, "b_at_equilibrium": "<1"}
{"tautomer_a": "Oc1cccnc1S", "tautomer_b": "O=C1CC=CN=C1S", "delta_h_a_to_b_kcal_per_mol": 17.9, "delta_g_a_to_b_kcal_per_mol": 17.8, "b_at_equilibrium": "<1"}
{"tautomer_a": "Oc1ncccc1Br", "tautomer_b": "O=c1[nH]cccc1Br", "delta_h_a_to_b_kcal_per_mol": 0.4, "delta_g_a_to_b_kcal_per_mol": 0.2, "b_at_equilibrium": 40}
{"tautomer_a": "Sc1cccnc1S", "tautomer_b": "S=C1CC=CNC1=S", "delta_h_a_to_b_kcal_per_mol": 22.6, "delta_g_a_to_b_kcal_per_mol": 22.6, "b_at_equilibrium": "<1"}
{"tautomer_a": "Sc1cccnc1S", "tautomer_b": "S=c1[nH]cccc1S", "delta_h_a_to_b_kcal_per_mol": -2.0, "delta_g_a_to_b_kcal_per_mol": -1.3, "b_at_equilibrium": 90}
{"tautomer_a": "Sc1cccnc1S", "tautomer_b": "S=C1CC=CN=C1S", "delta_h_a_to_b_kcal_per_mol": 27.2, "delta_g_a_to_b_kcal_per_mol": 27.0, "b_at_equilibrium": "<1"}